# Geometry (calculated, gas phase, Å, at the energy minimum)

28
C10H15F3
H 1.0869 3.0176 1.6265
C -1.4042 -0.6438 -1.4579
H 0.9264 -2.2329 1.5932
H -1.4321 -2.7527 0.9963
H 1.5080 -3.6733 0.6474
H 1.9947 1.9665 -1.1335
H 0.7525 1.4414 2.3497
C -0.6600 -3.2283 0.4102
H 0.4083 2.0584 -1.9041
C 0.3423 1.5534 0.2150
H 1.3532 -0.3436 0.5927
C 0.1594 -2.3381 -0.4898
F -1.3265 0.4834 -2.1771
F -2.5352 -0.5718 -0.7369
H -1.7261 1.8729 -0.4415
H -1.5532 1.4725 1.2677
H -1.1018 3.0735 0.6786
C -0.1949 -0.8939 -0.5949
C 1.1445 1.9415 1.4630
H 0.9432 3.3497 -0.8209
F -1.5784 -1.6365 -2.3398
C 0.9576 2.2720 -0.9912
C 0.7648 -2.8995 0.7603
H -0.8921 -4.2218 0.0603
C 0.4953 0.0515 0.0568
C -1.1013 2.0104 0.4343
H 2.1950 1.6694 1.3523
H 0.4735 -2.7979 -1.4167
SMILES: CC(C)(C)/C=C(/C1CC1)C(F)(F)F

35
C15H19Cl
H 2.9225 -0.2549 -2.1244
C 0.5062 2.4903 0.3406
C -0.2209 -2.0262 1.3091
C -0.8511 -2.9711 0.2804
C -0.9541 -2.2224 2.6383
H 0.7931 4.5872 0.7517
H 1.3522 2.1757 0.9368
C -0.8934 4.2324 -0.5196
C 1.2541 -2.3782 1.5288
H 1.3437 -3.4123 1.8667
C -1.6785 3.2960 -1.1779
C 0.0655 0.0768 -0.1811
H -0.7684 -4.0041 0.6235
H -2.0139 -1.9871 2.5343
H -0.9773 0.0268 1.5933
H -0.8657 -3.2557 2.9754
H 1.6883 -1.7323 2.2923
Cl -1.2854 5.9149 -0.6509
C 0.8936 -0.5237 -1.2571
H 0.0995 0.7509 -2.9052
C -0.2639 1.5261 -0.3106
C -0.3912 -0.5724 0.9024
H -0.5362 -1.5748 3.4102
H 2.1303 1.2967 -1.5836
C 0.1983 3.8429 0.2429
H 1.8465 -2.2663 0.6231
H -1.9690 1.2113 -1.5720
C 0.7809 -0.0575 -2.6906
H -2.5291 3.6201 -1.7590
H -1.9085 -2.7391 0.1505
H 0.8529 -0.8146 -3.4564
C 2.0076 0.2716 -1.8997
C -1.3560 1.9481 -1.0706
H 1.1011 -1.5748 -1.1468
H -0.3736 -2.9002 -0.6946
SMILES: CC(C)(C)/C=C(/c1ccc(Cl)cc1)C1CC1

35
C15H19Cl
C 2.5562 2.2912 -0.7378
C -0.8040 0.8196 0.5143
C -1.9405 0.9520 2.6513
H -1.2579 -1.6985 0.4233
Cl -4.6284 1.0147 2.9117
H 1.8304 -0.1333 -1.5024
H 2.8267 3.1375 -1.3499
H -0.4260 -3.2489 0.3463
C -3.2270 0.8899 0.6063
C 2.0916 2.5552 0.6690
C -3.1624 0.9441 1.9912
H 2.3964 -2.4624 -0.0889
C -0.3539 -2.0035 -2.1253
H -1.2793 -1.4294 -2.0829
C 0.4507 0.7863 -0.2851
H 3.1503 1.4055 -0.9007
H 0.1827 -1.7206 -3.0318
C -0.7688 0.8997 1.9072
H -4.1868 0.8930 0.1110
H 2.3459 -2.3628 -1.8524
C -2.0444 0.8310 -0.1233
H 1.4968 -3.6676 -1.0175
H -0.6100 -3.0622 -2.1964
C 1.7629 -2.6114 -0.9643
H 0.2704 -1.9177 1.2754
H 2.3611 1.8213 1.4142
C -0.2787 -2.1678 0.3673
H 2.0503 3.5753 1.0185
C 0.9517 -0.3013 -0.8859
H 0.1851 0.9028 2.4164
H -1.9125 0.9976 3.7300
H -2.0852 0.7869 -1.2034
H 0.4474 2.9089 -0.7348
C 0.5003 -1.7470 -0.8785
C 1.1088 2.1218 -0.3923
SMILES: CC(C)(C)/C=C(\c1ccc(Cl)cc1)C1CC1